# Calculated proton affinities (gas phase, 298.15 K, machine-learned potential, ±0.4 kcal/mol)

## C=C(C)OC(C)=O

ion formed: atom; proton affinity (kcal/mol)
- C=C(C)OC(C)=[OH+]: O; 198.7

## C=C(C)S(C)(=O)=O

- C=C(C)S(C)(=O)=[OH+]: O; 195.3

## C=CCC=C(C)CO

- C=CCC=C(C)C[OH2+]: O; 198.8

## CC#CC=C(C)N

- CC#CC=C(C)[NH3+]: N; 212.9

## CC(=CB(O)O)CCO

- CC(=CB(O)O)CC[OH2+]: O; 207.6
- CC(=CB(O)[OH2+])CCO: O; 195.7